Vibrations (calculated, gas phase, harmonic)

**NC(=O)N1C[C@@H](CO)CC1=O, C6H10N2O3**

Harmonic vibrations (cm^-1): 56, 73, 96, 133, 197, 246, 257, 266, 338, 343, 393, 434, 496, 565, 598, 651, 679, 705, 781, 793, 867, 914, 945, 1024, 1031, 1083, 1103, 1114, 1130, 1196, 1210, 1239, 1243, 1282, 1294, 1322, 1338, 1376, 1392, 1426, 1462, 1474, 1527, 1535, 1610, 1766, 1789, 2996, 3044, 3064, 3065, 3104, 3121, 3146, 3524, 3727, 3861
Zero-point energy: 4.677 eV
Entropy at 298.15 K (vibrations below 60 cm^-1 counted as 60): 426.9 J/(mol K)
Rotational constants (GHz): 2.023, 0.750, 0.619

**N#Cc1ccc([C@@H](O)[C@@H](O)CCO)cc1, C11H13NO3**

Harmonic vibrations (cm^-1): 37, 38, 64, 89, 129, 134, 163, 216, 226, 268, 290, 306, 316, 366, 406, 430, 450, 469, 508, 527, 550, 578, 600, 652, 662, 742, 782, 819, 852, 855, 866, 903, 957, 974, 989, 1010, 1040, 1067, 1095, 1099, 1131, 1143, 1183, 1198, 1221, 1227, 1254, 1270, 1294, 1320, 1337, 1352, 1385, 1395, 1405, 1418, 1434, 1446, 1456, 1471, 1518, 1547, 1614, 1660, 2281, 2989, 3030, 3049, 3057, 3081, 3108, 3175, 3202, 3208, 3221, 3732, 3786, 3840
Zero-point energy: 6.196 eV
Entropy at 298.15 K (vibrations below 60 cm^-1 counted as 60): 501.6 J/(mol K)
Rotational constants (GHz): 1.019, 0.317, 0.284

**N#Cc1ccc([C@@H](O)[C@H](O)CCO)cc1, C11H13NO3**

Harmonic vibrations (cm^-1): 36, 46, 56, 81, 120, 135, 181, 204, 230, 262, 284, 311, 344, 356, 408, 448, 464, 487, 503, 532, 545, 570, 578, 606, 655, 745, 756, 850, 857, 858, 866, 911, 963, 978, 996, 1039, 1047, 1073, 1096, 1110, 1131, 1138, 1179, 1195, 1218, 1233, 1249, 1274, 1292, 1321, 1340, 1345, 1363, 1393, 1400, 1417, 1433, 1449, 1458, 1474, 1516, 1549, 1614, 1662, 2281, 2978, 2999, 3028, 3048, 3084, 3108, 3180, 3201, 3209, 3216, 3732, 3785, 3842
Zero-point energy: 6.194 eV
Entropy at 298.15 K (vibrations below 60 cm^-1 counted as 60): 502.9 J/(mol K)
Rotational constants (GHz): 1.212, 0.281, 0.250

**O=CC/C=N/O, C3H5NO2**

Harmonic vibrations (cm^-1): 76, 134, 169, 312, 332, 406, 534, 707, 731, 910, 928, 978, 1046, 1135, 1234, 1281, 1343, 1416, 1434, 1464, 1708, 1785, 2939, 3025, 3090, 3149, 3847
Zero-point energy: 2.239 eV
Entropy at 298.15 K (vibrations below 60 cm^-1 counted as 60): 337.9 J/(mol K)
Rotational constants (GHz): 10.459, 1.771, 1.580

**C=CCC[C@@H](O)C(N)=O, C6H11NO2**

Harmonic vibrations (cm^-1): 43, 57, 116, 151, 206, 283, 311, 356, 377, 422, 464, 515, 519, 553, 646, 680, 714, 819, 856, 927, 946, 952, 999, 1033, 1056, 1099, 1122, 1160, 1228, 1247, 1313, 1322, 1326, 1364, 1387, 1405, 1434, 1460, 1475, 1495, 1600, 1686, 1765, 3037, 3051, 3070, 3086, 3115, 3136, 3144, 3235, 3595, 3735, 3756
Zero-point energy: 4.640 eV
Entropy at 298.15 K (vibrations below 60 cm^-1 counted as 60): 407.0 J/(mol K)
Rotational constants (GHz): 2.212, 1.201, 1.113

**COC(Cc1ccncc1)(OC)C(F)F, C10H13F2NO2**

Harmonic vibrations (cm^-1): 31, 64, 74, 94, 103, 130, 160, 185, 189, 205, 238, 279, 297, 350, 369, 386, 387, 460, 488, 572, 582, 599, 678, 686, 751, 794, 837, 864, 886, 913, 979, 1002, 1010, 1021, 1051, 1094, 1104, 1111, 1132, 1159, 1170, 1183, 1188, 1209, 1222, 1232, 1240, 1250, 1276, 1329, 1350, 1377, 1395, 1436, 1448, 1470, 1479, 1483, 1508, 1512, 1522, 1527, 1533, 1612, 1650, 3035, 3036, 3069, 3107, 3109, 3115, 3128, 3153, 3154, 3171, 3173, 3196, 3207
Zero-point energy: 6.110 eV
Entropy at 298.15 K (vibrations below 60 cm^-1 counted as 60): 505.6 J/(mol K)
Rotational constants (GHz): 1.038, 0.424, 0.400